# Conformers of N[C@]1(Cc2ccccc2O)Cc2[nH]nnc2O[C@@H](Cl)C1, computed (gas phase, atoms numbered as in the SMILES, hydrogens last, machine-learned potential, ±0.004 eV)

conformer	shape	relative energy (eV)
1	H21-N1-C2-C3 170°; N1-C2-C3-C4 -82°; C2-C3-C4-C5 -116°; C8-C9-O10-H29 160°; hydrogen bond O10-H···N1 1.77 Å	0.000
2	H21-N1-C2-C3 -75°; N1-C2-C3-C4 -81°; C2-C3-C4-C5 -113°; C8-C9-O10-H29 156°; hydrogen bond O10-H···N1 1.78 Å	0.029
3	H21-N1-C2-C3 -169°; N1-C2-C3-C4 -56°; C2-C3-C4-C5 -99°; C8-C9-O10-H29 150°; hydrogen bond O10-H···N1 1.95 Å	0.074
4	H21-N1-C2-C3 -74°; N1-C2-C3-C4 -78°; C2-C3-C4-C5 -113°; C8-C9-O10-H29 154°; hydrogen bond O10-H···N1 1.76 Å	0.082
5	H21-N1-C2-C3 -175°; N1-C2-C3-C4 80°; C2-C3-C4-C5 115°; C8-C9-O10-H29 -155°; hydrogen bond O10-H···N1 1.77 Å	0.087